# Computed geometry (gas phase, Å, at the energy minimum)

34
C9H11ClFN5O6S
C 5.3488 0.6631 -0.4574
H 2.4140 2.2829 -1.3294
C -3.3554 -0.2609 2.5616
H 5.6457 0.0554 0.3941
H -4.4867 -1.7722 -1.0246
O 2.3498 -2.6070 0.7862
C -3.4894 -0.5790 1.1741
N 1.8760 0.2827 0.2383
C 1.1035 -0.7214 0.3322
H 5.4327 0.0629 -1.3624
C 3.4540 1.9934 -1.4625
H 3.8227 1.7129 0.6408
C 3.9338 1.1630 -0.2945
N -4.2548 -1.6271 1.0868
C -3.8004 0.1318 -1.2813
O -2.5159 1.3634 0.2819
H 4.0564 2.8973 -1.5439
H 3.5486 1.4275 -2.3888
O 3.1338 -0.0402 -0.1728
H -0.4753 0.4997 0.9967
C -0.3220 -0.5424 0.7208
O 1.0421 -2.6022 -0.9593
O -3.8494 1.1941 -1.8738
N -4.4104 -0.9968 -1.6626
H -5.0144 -0.9505 -2.4641
N 1.5473 -2.0951 0.0328
N -4.0423 -1.1139 3.2656
F -0.5828 -1.3423 1.8227
Cl -2.4721 0.9710 3.3082
H -2.7539 1.8777 -0.5133
H 6.0284 1.5091 -0.5401
C -2.8761 0.0682 -0.0356
O -4.6043 -1.9658 2.3599
S -1.4321 -0.9394 -0.6364
SMILES: CC(C)O/N=C(/[C@H](F)S[C@@](O)(C(N)=O)c1nonc1Cl)[N+](=O)[O-]

34
C9H11ClFN5O6S
C -0.3896 -1.7937 -2.5328
N -1.5413 -3.6719 0.0008
N -3.7443 -3.8127 -0.4674
C 2.2240 1.6919 2.2619
H 0.7812 0.4153 -0.8704
N 0.6880 2.4823 0.7403
H 0.4880 2.3613 3.3419
C -0.8157 -1.5957 -1.0487
N -0.9670 3.3472 -0.6220
O 0.7184 -2.2492 -2.7452
O -2.6800 -4.4097 0.1405
O -0.6528 4.4928 -0.3779
H 2.8577 -0.3552 2.3198
O 1.4950 1.4281 1.0329
H 0.9669 -2.1747 -0.8695
F -0.0075 1.3810 -2.4557
H 3.9094 0.7660 3.1919
H -2.0758 -0.9078 -3.2519
C -1.8722 -2.6162 -0.6890
H 3.9500 0.7138 1.4249
O 0.3134 -1.7698 -0.2706
C -3.2676 -2.7168 -0.9818
C -0.0351 2.2636 -0.2838
S -1.5517 0.0634 -0.7600
C 3.3039 0.6381 2.2967
C 1.2797 1.6218 3.4392
Cl -4.2813 -1.6556 -1.8339
H -1.0044 -1.5713 -4.4339
H 2.6515 2.6903 2.1660
C -0.0828 1.0280 -1.1223
O -2.0185 2.9721 -1.1280
H 0.8348 0.6293 3.5022
N -1.2990 -1.5054 -3.4754
H 1.8247 1.8194 4.3614
SMILES: CC(C)O/N=C(\[C@H](F)S[C@](O)(C(N)=O)c1nonc1Cl)[N+](=O)[O-]

21
C5H9N5OS
N 1.5100 1.8025 -4.3475
C 0.6167 0.3571 -2.6799
N -0.4583 -1.5654 -1.6995
C -0.1343 -1.0250 2.9681
C 0.1409 0.0304 1.9226
H -1.8047 0.9349 2.0282
H -1.1657 -1.3683 2.8933
S 1.5456 1.7742 -2.6686
H -0.5671 1.7477 2.9979
N 0.8507 0.8161 -4.8187
H 1.1889 0.3351 1.9526
O -0.0731 -0.6245 0.6601
H -0.8027 -1.7452 -2.6259
C 0.1594 -0.3724 -1.5013
H 0.0168 -0.6089 3.9626
H -0.5755 1.9394 1.2406
H 0.5288 -1.8779 2.8412
C -0.7587 1.2402 2.0530
H -0.9653 -1.9373 -0.9168
N 0.3261 -0.0318 -3.8971
N 0.4212 0.1789 -0.3649
SMILES: CC(C)O/N=C(\N)c1nnns1

25
C7H9F3N4OS
H -3.6655 0.7437 1.0965
C -2.9649 2.1136 -0.3780
H -3.6998 3.9438 -1.4433
N -2.9523 1.0655 0.4674
C 0.8082 1.7438 -2.0522
C -1.1261 1.1143 -0.5230
C 0.6926 -3.0167 1.3952
H 1.3478 -3.8440 1.6623
H -0.1426 -3.4021 0.8146
H 1.8119 -2.4021 -0.3406
F 0.0602 1.7419 -3.1588
N -1.8248 2.1807 -1.0254
H 0.3044 -2.5722 2.3107
S -4.3306 3.1840 -0.5429
O 0.4936 -0.9625 0.2879
N -1.7756 0.4047 0.3907
C 1.4647 -1.9862 0.6063
C 0.2277 0.8220 -0.9978
C 2.6208 -1.3902 1.3772
H 3.3543 -2.1633 1.6038
F 0.8733 3.0019 -1.6076
H 3.1070 -0.6107 0.7951
N 1.0149 -0.1293 -0.6496
F 2.0368 1.3827 -2.4026
H 2.2637 -0.9633 2.3142
SMILES: CC(C)O/N=C(\c1n[nH]c(S)n1)C(F)(F)F